**Geometry (computed, gas phase, Å, at the energy minimum)**

28
C9H13FNO2PS
H -0.3311 -0.5605 3.3698
C 1.4046 -0.7565 0.9969
H -0.2119 -2.2420 2.7948
H -1.7508 -1.6022 3.3741
H -2.5760 -2.8467 0.9745
C -1.7304 2.3494 -0.6463
H 0.9773 1.8882 -2.9466
C 2.7431 0.4664 -0.6114
O -2.1210 -0.0764 -1.4882
H 2.6648 1.8408 -2.6947
C 0.3278 0.4767 -0.7788
O -0.8398 1.4722 -2.9104
H 1.4027 -1.3798 1.8756
C 1.5833 0.9143 -1.2649
H -1.9396 2.0024 0.3626
C -0.8422 -1.3529 2.8251
H -0.9666 3.1227 -0.6619
H 3.7204 0.7708 -0.9571
S -1.1572 0.9787 -1.5947
C 2.6254 -0.3510 0.4794
P -1.3914 -0.7624 1.1737
F 3.7430 -0.7716 1.0866
H -2.0413 -2.2723 -0.6133
H -2.6400 2.6938 -1.1341
C 0.2333 -0.3459 0.3736
C -1.7482 -2.3995 0.4238
H -0.8819 -3.0583 0.4905
N 1.7435 1.8017 -2.2985
SMILES: CP(C)c1cc(F)cc(N)c1S(C)(=O)=O

26
C9H12FO2PS
C -1.2107 -1.9614 1.4449
H 3.0632 1.3044 -0.1668
C -0.0592 2.6865 1.4886
H -1.0395 2.3102 1.2092
H -0.4810 -1.7493 2.2206
H -3.6286 -1.2914 -0.3264
H -0.0984 3.1799 2.4578
C 1.0881 0.5471 0.1035
S 1.0362 1.3201 1.6999
F 1.4854 -1.1332 -3.5839
P -1.5714 -0.4188 0.5189
C 2.2686 0.7244 -0.6120
H -0.8391 -2.7440 0.7832
C 0.0170 -0.2132 -0.4057
H -2.7900 -0.4083 -1.5979
H -0.5870 -1.3572 -2.1442
C 0.1853 -0.7669 -1.6759
H 3.3287 0.2745 -2.4431
H -2.2994 -2.0702 -1.1878
C -2.6550 -1.1212 -0.7858
C 1.3670 -0.5763 -2.3717
H -2.1354 -2.2989 1.9128
H 0.3545 3.3520 0.7365
O 0.4355 0.4063 2.6288
C 2.4228 0.1562 -1.8687
O 2.3424 1.8487 1.9653
SMILES: CP(C)c1cc(F)ccc1S(C)(=O)=O

29
C10H11FN3OPS2
C 0.0887 -0.9604 1.9181
C -0.7453 1.5557 1.3149
H -1.1305 2.5519 1.1636
C -0.4549 -3.0500 -0.6130
O -0.4224 -1.2420 -2.0845
C 0.1253 0.9381 0.4267
H 0.0842 3.8930 -0.1430
H 2.3954 2.7542 0.2758
C 0.4132 -2.1218 -1.3947
C 0.5419 -0.3701 0.7447
H 2.7810 2.8533 -1.4557
N -0.7484 -0.3604 2.7733
P 0.6819 1.7151 -1.1398
N -2.3190 -3.8899 0.4336
H 1.0652 -2.6835 -2.0707
H -2.4108 -2.0905 -0.6834
H -1.2237 3.2283 -1.1530
H 0.0679 -0.4299 -2.2772
C -1.7880 -2.8977 -0.3388
S 1.6368 -1.2710 -0.3109
H 3.0175 1.3306 -0.5919
N -1.4787 -4.7973 0.7722
C -0.1454 3.3458 -1.0575
H 0.4124 -1.9595 2.1803
F -1.9626 1.4438 3.2963
S 0.0613 -4.4735 0.1448
C 2.3846 2.2117 -0.6690
C -1.1299 0.8454 2.4473
H 0.2023 3.9306 -1.9085
SMILES: CP(C)c1cc(F)ncc1S[C@H](O)c1cnns1

19
C5H10N3P
P 1.8260 0.1560 0.3786
C 1.5846 -0.8713 1.8873
C 2.4010 -1.1494 -0.7724
H 1.0579 -0.2883 2.6413
H -3.5081 1.8745 -1.4548
N -3.2392 1.6283 -0.5131
H 2.4890 -0.7381 -1.7763
C 0.0882 0.2866 -0.1465
H -0.5386 2.3085 0.5944
H -2.4829 -0.7834 -1.4386
H 1.7150 -1.9942 -0.7949
N -1.7928 -0.2084 -0.9918
H -3.2653 2.4574 0.0592
N -0.5362 -0.6761 -0.8239
H 1.0116 -1.7714 1.6654
C -1.9798 1.0188 -0.4583
H 2.5582 -1.1490 2.2914
H 3.3874 -1.4821 -0.4498
C -0.7762 1.3817 0.1028
SMILES: CP(C)c1cc(N)[nH]n1

51
C18H29N2OP
H -2.7644 5.4281 0.8210
C -2.1302 4.6429 1.2291
H -0.8209 4.9872 3.7580
O -2.0557 3.6778 0.1974
C -0.1488 -3.4024 -1.3523
C 0.6382 -1.1054 -1.3416
C 0.2569 0.7232 0.3418
H -0.5358 0.1080 0.7862
H 0.3054 2.8000 -0.2431
H 3.5898 -4.2759 -2.2957
H -0.8617 6.3093 1.7513
H 2.3873 0.9091 0.6196
H 0.0710 2.8690 3.8316
C 1.5282 0.4895 1.1531
C 2.2024 -2.9236 -1.6920
H 4.1279 -2.7051 -2.2949
C -0.0955 2.2067 0.5832
H -2.7476 -3.2100 -2.8661
H -0.2859 -6.1900 -2.4422
C 1.2543 1.2904 2.4157
C -1.6102 2.3879 0.5723
N 3.5158 -3.3733 -1.8570
C -0.3943 -2.0325 -1.2231
H 2.7447 -0.8471 -1.6607
H 2.1332 1.4610 3.0373
C 1.1543 -3.8403 -1.5781
P -1.5874 -4.5168 -1.1778
H 1.4629 3.2823 1.6483
C 0.3673 0.3604 -1.1374
H 1.3761 -4.8960 -1.6657
H 1.7315 -0.5646 1.3353
C -2.3706 -4.2301 -2.8195
C -0.8468 -6.1624 -1.5070
H -0.5584 0.6373 -1.6476
H -2.0274 2.1063 1.5430
C 0.6426 2.5973 1.9060
H -0.0832 5.0683 0.7991
C -0.2053 4.6573 2.9190
H -0.1965 -6.4566 -0.6846
H -2.6318 4.2173 2.1047
H 1.1697 0.9532 -1.5844
H 0.8041 5.0680 3.0695
H -2.0240 1.7215 -0.1868
C 1.9325 -1.5604 -1.5778
H -1.6585 -6.8870 -1.5657
C -0.7743 5.2282 1.6288
H -1.4012 -1.6842 -1.0192
H -3.2144 -4.9100 -2.9373
N -0.2091 3.2027 2.9201
H 0.5065 0.7680 3.0202
H -1.6628 -4.3845 -3.6345
SMILES: CP(C)c1cc(N)cc(C[C@H]2CC[C@@H]3NCCCOC[C@H]23)c1

35
C15H17N2P
H -1.0419 -1.5786 2.7954
C -1.7303 -0.8599 -1.8864
H -3.8620 -1.0100 -1.9573
H 3.2745 3.9795 0.3595
C -0.5216 -2.9425 -2.0352
C -1.7211 -3.6464 -2.0778
C 2.7155 3.2316 0.9212
H 2.4559 3.6677 1.8847
H 2.6275 1.1573 -1.1158
C -1.2156 1.2098 -0.9134
H 1.9050 1.5001 2.5168
C -0.6030 -0.7469 2.2599
N -1.7653 0.5491 -1.8595
C 0.4972 -0.0762 2.7979
H -1.2171 2.2924 -1.0390
H 1.6005 0.1945 4.4822
H -3.8625 -3.4868 -2.0862
C 0.5175 1.4147 0.8731
H 0.4093 -1.0076 -1.8948
C -0.5932 0.7304 0.3369
H 0.4192 -3.4738 -2.0762
C 1.0468 0.9965 2.0925
C -2.9329 -1.5625 -1.9639
H 2.5817 2.6875 -2.0215
H 0.4631 -1.0198 4.5960
N 1.0772 -0.5068 3.9866
C -2.9252 -2.9497 -2.0410
P 1.2025 2.8501 -0.0400
H 3.3523 2.3593 1.0737
C -1.1315 -0.3472 1.0462
C -0.5216 -1.5570 -1.9360
H -1.7172 -4.7243 -2.1520
H 1.2192 1.5739 -2.1184
H -1.9894 -0.8696 0.6471
C 1.9862 1.9713 -1.4552
SMILES: CP(C)c1cc(N)ccc1/C=N\c1ccccc1